## Acidities (computed, isolated molecules, 298.15 K, from a machine-learned potential, ±0.5 kcal/mol)

### OB(O)c1cnoc1

ion formed       atom  deprotonation enthalpy (kcal/mol)
[O-]B(O)c1cnoc1  O     344.9

### OB(O)c1coc(CCc2cc[nH]c2)c1

ion formed                     atom  deprotonation enthalpy (kcal/mol)
OB(O)c1coc(CCc2cc[n-]c2)c1     N     345.2
[O-]B(O)c1coc(CCc2cc[nH]c2)c1  O     355.5

### OB(O)c1cocn1

ion formed       atom  deprotonation enthalpy (kcal/mol)
[O-]B(O)c1cocn1  O     349.9

### OB(O)c1csc(S)c1

ion formed          atom  deprotonation enthalpy (kcal/mol)
OB(O)c1csc([S-])c1  S     332.0
[O-]B(O)c1csc(S)c1  O     348.6